## Reaction enthalpies from bond strengths (computed, isolated molecules, 298.15 K, bond dissociation enthalpies in kJ/mol, machine-learned potential, ±2 kJ/mol)

CC(=O)Nc1ccc(C(C)C)s1 + Br (hydrogen bromide) → CBr (bromomethane) + CCc1ccc(NC(C)=O)s1; broken C-C in CC(=O)Nc1ccc(C(C)C)s1 305.7, Br-H in Br (hydrogen bromide) 364.7; formed C-Br in CBr (bromomethane) 293.5, C-H in CCc1ccc(NC(C)=O)s1 349.5; ΔH 670.4 - 643.0 = 27.4 kJ/mol

CC(=O)Nc1ccc(C(F)(F)F)s1 + ClCl (chlorine) → CC(=O)Nc1sc(C(F)(F)F)cc1Cl + Cl (hydrogen chloride); broken C-H in CC(=O)Nc1ccc(C(F)(F)F)s1 488.7, Cl-Cl in ClCl (chlorine) 242.0; formed C-Cl in CC(=O)Nc1sc(C(F)(F)F)cc1Cl 419.8, H-Cl in Cl (hydrogen chloride) 431.1; ΔH 730.7 - 850.9 = -120.2 kJ/mol

CC(=O)Nc1ccc(C)s1 + S (hydrogen sulfide) → CC(=O)S + Cc1ccc(N)s1; broken C-N in CC(=O)Nc1ccc(C)s1 307.8, S-H in S (hydrogen sulfide) 380.5; formed C-S in CC(=O)S 310.1, N-H in Cc1ccc(N)s1 332.4; ΔH 688.3 - 642.5 = 45.8 kJ/mol